# Isomers, calculated (gas phase, 298.15 K)

## C17H15N3O3S (±1.4 kJ/mol)

isomer: enthalpy above the lowest of these (kJ/mol)
NS(=O)(=O)c1c[nH]c(/C(=C/n2cccc2)C(=O)c2ccccc2)c1: 0.0
NS(=O)(=O)c1c[nH]c(/C(=C\n2cccc2)C(=O)c2ccccc2)c1: 2.6

## C15H19NO (±1.1 kJ/mol)

C=C[C@@H](Cc1ccccc1)N/C=C\CC(C)=O: 0.0
C=C[C@@H](Cc1ccccc1)N/C=C/CC(C)=O: 8.4

## C14H23F3O2S (±1.3 kJ/mol)

FC(F)(F)O[C@@H]1[C@@H](COC2CCCCCC2)CC[C@H]1S: 0.0
FC(F)(F)O[C@@H]1[C@@H](COC2CCCCCC2)CC[C@@H]1S: 3.1
FC(F)(F)O[C@@H]1[C@H](COC2CCCCCC2)CC[C@H]1S: 7.7
FC(F)(F)O[C@@H]1[C@H](COC2CCCCCC2)CC[C@@H]1S: 15.9

## C11H16BN3O5 (±1.3 kJ/mol)

O=C[C@@H]1CCCc2c([C@H](B(O)O)[N+](=O)[O-])c[nH]c2NC1: 0.0
O=C[C@@H]1CCCc2c([C@@H](B(O)O)[N+](=O)[O-])c[nH]c2NC1: 5.8

## C8H13NO (±0.8 kJ/mol)

CC(C)[C@@H]1C[C@@H](C#N)CO1: 0.0
CC(C)[C@@H]1C[C@H](C#N)CO1: 1.8

## C8H12F2 (±0.8 kJ/mol)

FC[C@@]12CC[C@@H](F)C[C@@H]1C2: 0.0
FC[C@@]12CC[C@H](F)C[C@@H]1C2: 0.1
FC[C@@]12CC[C@H](F)C[C@H]1C2: 133.5
FC[C@@]12CC[C@@H](F)C[C@H]1C2: 135.8

## C8H15NO2 (±0.9 kJ/mol)

COC(=O)C/N=C/C(C)(C)C: 0.0
COC(=O)C/N=C\C(C)(C)C: 30.4

## C4H7NO5 (±1.9 kJ/mol)

O=C(O)N(CCO)C(=O)O: 0.0
NCOC(=O)[C@@H](O)C(=O)O: 75.3
O=C(O)CC[C@@H](O)[N+](=O)[O-]: 314.7
CC(=O)OC[C@@H](O)[N+](=O)[O-]: 357.7
COC(=O)C[C@@H](O)[N+](=O)[O-]: 366.8
O=C(O)CCCO[N+](=O)[O-]: 444.8